One bond to hydrogen stretched or pressed, calculated positions (Å) and forces (kJ/mol/Å, ±0.9). Atoms in the order of the SMILES, hydrogens last

molecule                           bond     relaxed length (Å)  length (Å)  force on H, away from its neighbour (kJ/mol/Å)  energy above the relaxed shape (kJ/mol)
C#CCC[C@@H](C)OC(=O)C[N+](=O)[O-]  C1–H14   1.062               0.976       422.8                                           16.7
CSc1nccc(S(C)(=O)=O)n1             C6–H17   1.077               1.292       -415.7                                          54.4
C#C/C=C/C(=C)c1ccccc1              C10–H20  1.080               1.404       -459.8                                          100.2
CC#CC(C)(OC)OC                     C7–H17   1.085               1.302       -390.2                                          52.0
NC/C=C\C=N/S                       C3–H12   1.084               0.953       633.2                                           36.1
N#CCC(=O)CC1CC1                    C3–H11   1.091               1.200       -253.7                                          15.4

# C#CCC[C@@H](C)OC(=O)C[N+](=O)[O-]

atom x y z Fx Fy Fz
C1 -0.524 3.170 1.403 193.3 -188.5 -338.6
C2 0.031 2.654 0.465 -4.6 4.1 8.2
C3 0.666 1.988 -0.671 1.5 0.0 0.3
C4 -0.317 1.110 -1.451 -1.0 -0.3 -2.0
C5 -0.975 0.047 -0.600 2.2 0.0 -1.4
C6 -1.903 -0.855 -1.380 -2.3 1.0 1.2
O7 0.119 -0.745 -0.057 -0.2 -0.5 0.4
C8 -0.098 -1.350 1.101 -0.4 0.8 -0.4
O9 -1.126 -1.367 1.722 -0.7 0.1 -0.4
C10 1.133 -2.079 1.603 2.9 -2.5 -0.7
N11 2.338 -1.765 0.788 -0.9 -2.4 0.1
O12 2.906 -0.713 1.030 0.0 1.0 0.0
O13 2.660 -2.571 -0.069 0.0 0.9 0.0
H14 -0.958 3.596 2.166 -188.4 184.6 330.4
H15 1.087 2.739 -1.339 -0.3 -0.6 0.7
H16 1.496 1.380 -0.308 -1.2 0.7 -0.7
H17 -1.107 1.730 -1.878 0.1 0.2 0.4
H18 0.211 0.631 -2.277 0.1 0.1 0.8
H19 -1.492 0.499 0.245 -1.1 -0.1 1.5
H20 -2.707 -0.263 -1.816 0.8 -1.1 0.6
H21 -1.360 -1.351 -2.183 0.4 -0.6 -1.0
H22 -2.344 -1.606 -0.728 0.5 0.5 -0.8
H23 0.968 -3.151 1.547 -0.3 1.8 0.3
H24 1.334 -1.764 2.621 -0.2 0.5 0.8

# CSc1nccc(S(C)(=O)=O)n1

atom x y z Fx Fy Fz
C1 3.830 -0.794 -0.507 -0.7 -0.5 -1.1
S2 2.319 -1.545 0.112 -0.1 -0.8 0.6
C3 1.154 -0.306 -0.272 0.4 0.4 -1.1
N4 1.550 0.817 -0.873 -3.8 -4.3 2.9
C5 0.600 1.722 -1.119 -5.4 15.2 -5.3
C6 -0.730 1.531 -0.778 -268.5 258.9 -61.7
C7 -1.009 0.313 -0.176 -15.8 16.7 -4.8
S8 -2.704 -0.096 0.231 -4.5 0.7 -0.5
C9 -2.555 -0.896 1.792 -1.7 -0.1 -1.8
O10 -3.160 -1.051 -0.732 0.8 1.0 1.3
O11 -3.394 1.148 0.399 -2.1 -3.3 2.2
N12 -0.103 -0.612 0.089 5.2 1.4 -1.1
H13 3.753 -0.605 -1.573 0.1 0.1 0.2
H14 4.616 -1.520 -0.313 0.4 -0.2 0.4
H15 4.040 0.132 0.017 0.3 0.8 0.4
H16 0.927 2.634 -1.601 0.4 -0.2 -0.6
H17 -1.652 2.412 -0.987 293.1 -286.6 69.0
H18 -3.568 -1.188 2.060 0.6 0.0 -0.2
H19 -2.155 -0.190 2.514 0.8 1.2 1.6
H20 -1.912 -1.762 1.680 0.5 -0.6 -0.2

# C#C/C=C/C(=C)c1ccccc1

atom x y z Fx Fy Fz
C1 -3.505 -2.022 2.441 2.5 1.4 -1.4
C2 -2.555 -1.525 1.884 -0.6 -0.5 -0.5
C3 -1.457 -0.933 1.201 2.3 0.2 1.8
C4 -0.207 -0.914 1.703 -1.6 0.0 -1.0
C5 0.935 -0.315 1.025 1.4 0.3 -0.3
C6 2.152 -0.334 1.593 -3.8 -2.0 3.1
C7 0.725 0.316 -0.307 -0.2 -1.5 5.5
C8 0.396 1.668 -0.402 1.9 -9.9 -5.2
C9 0.195 2.258 -1.645 -6.5 23.3 -29.2
C10 0.317 1.501 -2.805 -56.3 164.9 -348.1
C11 0.639 0.150 -2.717 -4.4 9.1 -40.2
C12 0.838 -0.439 -1.473 -1.3 8.5 6.5
H13 -4.334 -2.461 2.936 -1.7 -0.9 1.3
H14 -1.658 -0.484 0.236 -0.5 -0.1 -0.4
H15 -0.019 -1.366 2.669 -0.1 0.4 -0.7
H16 2.304 -0.792 2.562 -0.1 0.8 -2.4
H17 3.005 0.105 1.099 2.5 1.2 -1.0
H18 0.299 2.255 0.502 -0.4 1.8 -1.2
H19 -0.055 3.308 -1.708 0.3 -1.1 1.6
H20 0.115 2.096 -4.060 66.4 -195.0 411.1
H21 0.736 -0.444 -3.615 0.1 0.0 2.9
H22 1.087 -1.489 -1.402 0.1 -0.8 -2.1

# CC#CC(C)(OC)OC

atom x y z Fx Fy Fz
C1 -3.269 0.388 1.614 2.0 0.3 -2.2
C2 -1.922 0.278 1.062 -1.6 0.1 0.4
C3 -0.815 0.196 0.594 -1.7 -0.1 0.4
C4 0.563 0.085 0.078 -4.7 7.7 -0.3
C5 1.561 0.572 1.115 2.3 -3.1 -2.1
O6 0.914 -1.252 -0.183 0.5 -26.7 -10.2
C7 0.047 -1.922 -1.086 135.3 -300.6 -29.7
O8 0.577 0.857 -1.105 -1.6 -0.4 -0.8
C9 1.840 0.931 -1.745 2.5 -2.2 1.4
H10 -3.242 0.379 2.701 0.0 0.0 1.4
H11 -3.739 1.315 1.290 0.1 -0.3 0.2
H12 -3.890 -0.442 1.282 -0.1 -0.3 -0.2
H13 1.407 0.028 2.042 -0.2 -0.2 0.7
H14 2.575 0.389 0.768 -0.4 0.1 0.3
H15 1.415 1.635 1.291 -0.8 0.7 0.1
H16 0.008 -1.409 -2.047 10.5 -16.5 -3.2
H17 0.541 -3.117 -1.242 -149.4 357.7 44.9
H18 -0.962 -1.991 -0.677 8.3 -18.2 0.6
H19 2.523 1.592 -1.208 -0.2 0.1 -0.3
H20 2.295 -0.055 -1.841 -0.6 1.2 -0.2
H21 1.654 1.342 -2.731 -0.3 0.6 -1.3

# NC/C=C\C=N/S

atom x y z Fx Fy Fz
N1 2.252 0.754 1.421 -0.5 2.7 -2.9
C2 1.702 -0.081 0.352 -5.6 -13.7 4.9
C3 0.708 0.723 -0.423 -214.5 -530.1 209.1
C4 -0.574 0.413 -0.674 -1.0 -14.2 6.5
C5 -1.250 -0.793 -0.223 -3.4 1.2 -1.1
N6 -2.466 -1.142 -0.459 0.8 -0.4 0.4
S7 -3.427 -0.124 -1.424 -0.5 -0.4 0.6
H8 1.540 0.945 2.113 -0.5 -0.1 0.9
H9 3.006 0.276 1.893 0.5 -0.9 0.5
H10 1.268 -1.020 0.703 2.9 -0.1 0.2
H11 2.527 -0.342 -0.314 -0.5 0.4 -0.3
H12 1.045 1.554 -0.747 222.2 552.1 -216.1
H13 -1.164 1.114 -1.251 -0.5 2.7 -1.6
H14 -0.701 -1.497 0.393 0.1 0.6 -0.2
H15 -4.512 -0.894 -1.319 0.6 0.1 -0.7

# N#CCC(=O)CC1CC1

atom x y z Fx Fy Fz
N1 1.349 -0.702 -2.734 1.3 0.5 -1.4
C2 0.310 -0.817 -2.240 -4.3 -6.4 9.7
C3 -0.994 -0.916 -1.595 12.1 -158.5 159.9
C4 -1.436 0.394 -0.930 4.9 -7.9 8.8
O5 -2.574 0.768 -1.070 -2.4 0.3 -2.6
C6 -0.432 1.113 -0.063 0.9 -1.2 -3.7
C7 -0.077 0.290 1.153 -1.6 -0.8 1.6
C8 1.198 0.582 1.886 2.3 1.2 1.1
C9 1.062 -0.693 1.103 1.6 0.1 -2.3
H10 -1.753 -1.202 -2.319 -0.1 -6.9 6.1
H11 -0.931 -1.761 -0.745 -12.1 178.5 -179.9
H12 0.474 1.305 -0.643 -0.2 0.6 0.7
H13 -0.874 2.065 0.224 -0.5 0.6 0.4
H14 -0.921 0.010 1.770 -0.2 0.3 -0.5
H15 1.187 0.522 2.963 0.0 0.3 0.8
H16 1.838 1.351 1.478 -0.3 -0.3 -0.2
H17 0.961 -1.615 1.655 -0.5 -0.7 0.4
H18 1.621 -0.771 0.182 -1.0 -0.1 0.9